**Electron affinities of radicals, computed (gas phase, 298.15 K, from a machine-learned potential, ±2 kJ/mol)**

| radical | anion | electron affinity (kJ/mol) |
| --- | --- | --- |
| [CH2]C(=O)c1cccc(Br)n1 | [CH2-]C(=O)c1cccc(Br)n1 | 220 |